**Bond strengths, computed (gas phase, 298.15 K, from a machine-learned potential, ±0.5 kcal/mol)**

CS(=O)(=O)CC(=O)c1cccc(C(F)(F)F)c1

bond: radicals formed, bond dissociation enthalpy (kcal/mol)
C-S: C[S](=O)=O + [CH2]C(=O)c1cccc(C(F)(F)F)c1, 64.4
C-S: [CH3] (methyl radical) + O=C(C[S](=O)=O)c1cccc(C(F)(F)F)c1, 74.5
C-C: [CH2]S(C)(=O)=O + O=[C]c1cccc(C(F)(F)F)c1, 85.9
C-H: CS(=O)(=O)[CH]C(=O)c1cccc(C(F)(F)F)c1 + [H] (hydrogen atom), 99.0
C-C: CS(=O)(=O)C[C]=O + FC(F)(F)c1c[c]ccc1, 100.4
C-H: [CH2]S(=O)(=O)CC(=O)c1cccc(C(F)(F)F)c1 + [H] (hydrogen atom), 104.7
C-C: CS(=O)(=O)CC(=O)c1c[c]ccc1 + F[C](F)F, 109.7
C-H: CS(=O)(=O)CC(=O)c1[c]ccc(C(F)(F)F)c1 + [H] (hydrogen atom), 112.7
C-H: CS(=O)(=O)CC(=O)c1[c]c(C(F)(F)F)ccc1 + [H] (hydrogen atom), 113.7
C-H: CS(=O)(=O)CC(=O)c1c[c]cc(C(F)(F)F)c1 + [H] (hydrogen atom), 113.9
C-H: CS(=O)(=O)CC(=O)c1cc[c]c(C(F)(F)F)c1 + [H] (hydrogen atom), 114.5
C-F: CS(=O)(=O)CC(=O)c1cccc([C](F)F)c1 + [F] (fluorine atom), 119.0

CP(C)C(O)Cc1ccnnn1

C-P: C[P]C + O[CH]Cc1ccnnn1, 66.8
C-P: [CH3] (methyl radical) + C[P]C(O)Cc1ccnnn1, 75.2
C-C: CP(C)[CH]O + [CH2]c1ccnnn1, 75.2
C-H: CP(C)C(O)[CH]c1ccnnn1 + [H] (hydrogen atom), 87.8
C-H: CP(C)[C](O)Cc1ccnnn1 + [H] (hydrogen atom), 89.4
C-O: CP(C)[CH]Cc1ccnnn1 + [OH] (hydroxyl radical), 91.4
O-H: CP(C)C([O])Cc1ccnnn1 + [H] (hydrogen atom), 96.8
C-H: [CH2]P(C)C(O)Cc1ccnnn1 + [H] (hydrogen atom), 98.9
C-C: [CH2]C(O)P(C)C + [c]1ccnnn1, 102.2
C-H: CP(C)C(O)Cc1c[c]nnn1 + [H] (hydrogen atom), 108.1
C-H: CP(C)C(O)Cc1[c]cnnn1 + [H] (hydrogen atom), 111.6

C[Si](C)(C)OC=CBr

C-Br: [CH]=CO[Si](C)(C)C + [Br] (bromine atom), 80.9
C-Si: [CH3] (methyl radical) + C[Si](C)OC=CBr, 94.6
O-Si: C[Si](C)C + [O]C=CBr, 96.8
C-H: [CH2][Si](C)(C)OC=CBr + [H] (hydrogen atom), 101.3
C-H: C[Si](C)(C)O[C]=CBr + [H] (hydrogen atom), 104.3
C-O: C[Si](C)(C)[O] + [CH]=CBr, 109.1
C-H: C[Si](C)(C)OC=[C]Br + [H] (hydrogen atom), 110.9

COc1ccc(CC(N)=O)cc1

C-O: [CH3] (methyl radical) + NC(=O)Cc1ccc([O])cc1, 65.1
C-C: [CH2]c1ccc(OC)cc1 + N[C]=O, 75.5
C-H: COc1ccc([CH]C(N)=O)cc1 + [H] (hydrogen atom), 84.9
C-H: [CH2]Oc1ccc(CC(N)=O)cc1 + [H] (hydrogen atom), 97.8
C-N: COc1ccc(C[C]=O)cc1 + [NH2] (amino radical), 99.8
C-C: COc1cc[c]cc1 + [CH2]C(N)=O, 101.0
C-O: C[O] (methoxy radical) + NC(=O)Cc1cc[c]cc1, 102.1
C-H: COc1c[c]c(CC(N)=O)cc1 + [H] (hydrogen atom), 112.6
C-H: COc1[c]cc(CC(N)=O)cc1 + [H] (hydrogen atom), 112.7
N-H: COc1ccc(CC([NH])=O)cc1 + [H] (hydrogen atom), 112.8

C=CCCC(CC(=O)O)C(=O)O

C-C: [CH2]C=C (allyl radical) + [CH2]C(CC(=O)O)C(=O)O, 76.4
C-C: C=CCC[CH]C(=O)O + [CH2]C(=O)O, 79.2
C-C: [CH2]CC=C + O=C(O)[CH]CC(=O)O, 83.7
C-H: C=C[CH]CC(CC(=O)O)C(=O)O + [H] (hydrogen atom), 84.9
C-C: C=CCC[CH]CC(=O)O + O=[C]O, 91.8
C-H: C=CCC[C](CC(=O)O)C(=O)O + [H] (hydrogen atom), 92.1
C-C: [CH2]C(CCC=C)C(=O)O + O=[C]O, 94.2
C-H: C=CCCC([CH]C(=O)O)C(=O)O + [H] (hydrogen atom), 94.5
C-C: [CH]=C (vinyl radical) + [CH2]CC(CC(=O)O)C(=O)O, 99.8
C-H: C=CC[CH]C(CC(=O)O)C(=O)O + [H] (hydrogen atom), 100.1
C-H: C=[C]CCC(CC(=O)O)C(=O)O + [H] (hydrogen atom), 108.0
C-O: C=CCCC([C]=O)CC(=O)O + [OH] (hydroxyl radical), 109.7
C-O: C=CCCC(C[C]=O)C(=O)O + [OH] (hydroxyl radical), 110.1
O-H: C=CCCC(CC(=O)O)C([O])=O + [H] (hydrogen atom), 110.2
O-H: C=CCCC(CC([O])=O)C(=O)O + [H] (hydrogen atom), 110.7
C-H: [CH]=CCCC(CC(=O)O)C(=O)O + [H] (hydrogen atom), 111.1

NCCC(CO)OC(F)(F)F

C-C: [CH2]N + [CH2]C(CO)OC(F)(F)F, 85.9
C-N: [NH2] (amino radical) + [CH2]CC(CO)OC(F)(F)F, 87.7
C-C: NCC[CH]OC(F)(F)F + [CH2]O, 89.1
C-H: N[CH]CC(CO)OC(F)(F)F + [H] (hydrogen atom), 93.0
C-C: [CH2]CN + OC[CH]OC(F)(F)F, 94.1
C-H: NCCC([CH]O)OC(F)(F)F + [H] (hydrogen atom), 94.9
C-O: [CH2]C(CCN)OC(F)(F)F + [OH] (hydroxyl radical), 98.1
C-H: NCC[C](CO)OC(F)(F)F + [H] (hydrogen atom), 99.8
C-H: NC[CH]C(CO)OC(F)(F)F + [H] (hydrogen atom), 99.9
C-O: NCC[CH]CO + [O]C(F)(F)F, 100.3
N-H: [NH]CCC(CO)OC(F)(F)F + [H] (hydrogen atom), 102.6
C-O: NCCC([O])CO + F[C](F)F, 105.1
O-H: NCCC(C[O])OC(F)(F)F + [H] (hydrogen atom), 108.8
C-F: NCCC(CO)O[C](F)F + [F] (fluorine atom), 128.4

O=C(O)C1CCCC1[N+](=O)[O-]

C-N: O=C(O)C1[CH]CCC1 + O=[N+][O-], 59.9
C-C: O=[C]O + O=[N+]([O-])C1[CH]CCC1, 88.6
C-H: O=C(O)[C]1CCCC1[N+](=O)[O-] + [H] (hydrogen atom), 90.5
C-H: O=C(O)C1CCC[C]1[N+](=O)[O-] + [H] (hydrogen atom), 92.2
C-H: O=C(O)C1C[CH]CC1[N+](=O)[O-] + [H] (hydrogen atom), 97.7
C-H: O=C(O)C1CC[CH]C1[N+](=O)[O-] + [H] (hydrogen atom), 97.8
C-H: O=C(O)C1[CH]CCC1[N+](=O)[O-] + [H] (hydrogen atom), 98.1
C-O: O=[C]C1CCCC1[N+](=O)[O-] + [OH] (hydroxyl radical), 109.8
O-H: [O]C(=O)C1CCCC1[N+](=O)[O-] + [H] (hydrogen atom), 110.3

COc1cocc1Cc1ccccc1

C-O: [CH3] (methyl radical) + [O]c1cocc1Cc1ccccc1, 58.8
C-H: COc1cocc1[CH]c1ccccc1 + [H] (hydrogen atom), 82.2
C-C: [CH2]c1cocc1OC + [c]1ccccc1 (phenyl radical), 91.7
C-H: [CH2]Oc1cocc1Cc1ccccc1 + [H] (hydrogen atom), 98.2
C-C: COc1[c]coc1 + [CH2]c1ccccc1 (benzyl radical), 99.6
C-O: C[O] (methoxy radical) + [c]1cocc1Cc1ccccc1, 105.5
C-H: COc1cocc1Cc1c[c]ccc1 + [H] (hydrogen atom), 112.5
C-H: COc1cocc1Cc1[c]cccc1 + [H] (hydrogen atom), 112.8
C-H: COc1cocc1Cc1cc[c]cc1 + [H] (hydrogen atom), 112.9
C-H: COc1co[c]c1Cc1ccccc1 + [H] (hydrogen atom), 119.9
C-H: COc1[c]occ1Cc1ccccc1 + [H] (hydrogen atom), 120.2